Geometry, calculated (isolated molecules, Å, at the energy minimum):

CC(=O)Nc1cc(N)c2cnc(N)c(C)c2c1, C12H14N4O:

31
CC(=O)Nc1cc(N)c2cnc(N)c(C)c2c1 C12H14N4O
H 1.1989 -1.1909 0.0756
O 2.6614 -1.8451 -1.3908
N -2.1591 2.7068 -1.1951
C -0.3850 1.1879 -1.7634
H 4.0671 -0.6313 -3.5843
H -2.4345 -0.1063 4.7076
H -3.0664 2.6641 -0.7630
C -1.2998 1.6620 -0.8591
C -1.3243 1.1161 0.4608
H 2.6279 -1.0246 -4.5345
C -0.4842 -0.4482 2.1206
C -0.4206 0.0758 0.8076
C 0.5235 0.1604 -1.4066
C 0.4381 -1.5241 2.6146
H -2.8812 2.4008 1.2474
H 3.5611 -2.3126 -3.7404
H -0.0432 -2.5055 2.5981
C 2.4056 -1.1771 -2.3722
C -2.2111 1.5740 1.4505
N -1.5718 -0.3997 4.2801
C -1.4492 0.0629 2.9781
C 3.2034 -1.2921 -3.6501
C 0.5106 -0.3997 -0.1538
H -1.3614 -1.3715 4.4255
H 1.3411 -1.5946 2.0161
H 1.3000 0.2421 -3.2980
N -2.2928 1.0706 2.6629
H 0.7391 -1.3181 3.6422
N 1.4054 -0.2400 -2.4232
H -0.3596 1.5988 -2.7663
H -2.2392 2.8590 -2.1867

Rotational constants (GHz): 0.782, 0.305, 0.220

CC(=O)Nc1cc(N)ccc1NC(=O)NC1CCCCC1, C15H22N4O2:

43
CC(=O)Nc1cc(N)ccc1NC(=O)NC1CCCCC1 C15H22N4O2
H -0.4661 -0.7202 -2.7790
C 1.4017 -2.7780 -2.5817
H 1.1261 1.1031 -3.1126
H -4.4085 -0.9733 1.2473
O -2.1477 -1.2718 3.5507
H 0.2177 0.2290 -0.0807
H 2.2024 2.2872 4.7276
H -4.3575 -2.1359 2.5939
C 2.1081 -0.7037 -3.8082
H 1.3691 -0.8687 -4.5977
H 2.9841 -2.6666 -4.0476
H 3.3560 -1.8860 -2.5195
C -2.6380 -0.8961 2.5033
H 0.5263 3.5724 0.5642
C -0.7864 1.9811 1.0995
H 2.2395 0.3800 -1.9502
H 1.7383 -3.7252 -2.1587
C 0.6135 1.9153 3.5190
H -2.6575 0.4049 0.9284
C 0.2584 2.8651 1.3378
N 1.2684 1.9152 4.7465
H -0.0889 -2.4309 -1.0448
N -0.2602 0.2144 -0.9673
C 0.3237 -0.5717 -2.0402
H 2.9461 -0.1769 -4.2657
H -0.7080 0.2956 4.0472
C 0.7660 -1.9209 -1.4915
N -1.5074 1.9842 -0.1293
H 0.6448 -3.0179 -3.3341
H -1.9476 2.8460 -0.4082
H 1.2166 1.0470 5.2517
O -1.5730 1.4663 -2.3460
C 0.9538 2.8481 2.5370
C -1.1137 1.2372 -1.2410
C -3.7711 -1.6336 1.8318
C 1.4855 0.1548 -2.7124
H 1.4968 -1.7540 -0.6916
N -2.2076 0.2023 1.8072
C 2.5611 -2.0499 -3.2536
H -3.3526 -2.3872 1.1652
C -1.1374 1.0520 2.0958
H 1.7571 3.5507 2.7122
C -0.4319 1.0168 3.2953

Rotational constants (GHz): 0.392, 0.182, 0.164